Computed effects of one substituent (gas phase, 298.15 K, ±0.5 kcal/mol)

**Bond dissociation enthalpy**

substituent      molecule                   product                             bond dissociation enthalpy (kcal/mol)
vinyl            C=CCOC(=O)CNC(C)=O         C=C[CH]OC(=O)CNC(C)=O + [H]         84.7
phenyl           CC(=O)NCC(=O)OCc1ccccc1    CC(=O)NCC(=O)O[CH]c1ccccc1 + [H]    87.8
2-thienyl        CC(=O)NCC(=O)OCc1cccs1     CC(=O)NCC(=O)O[CH]c1cccs1 + [H]     87.9
formyl           CC(=O)NCC(=O)OCC=O         CC(=O)NCC(=O)O[CH]C=O + [H]         89.5
cyano            CC(=O)NCC(=O)OCC#N         CC(=O)NCC(=O)O[CH]C#N + [H]         91.2
dimethylamino    CC(=O)NCC(=O)OCN(C)C       CC(=O)NCC(=O)O[CH]N(C)C + [H]       96.2
carbamoyl        CC(=O)NCC(=O)OCC(N)=O      CC(=O)NCC(=O)O[CH]C(N)=O + [H]      96.2
amino            CC(=O)NCC(=O)OCN           CC(=O)NCC(=O)O[CH]N + [H]           97.0
methyl           CCOC(=O)CNC(C)=O           C[CH]OC(=O)CNC(C)=O + [H]           98.3
fluoromethyl     CC(=O)NCC(=O)OCCF          CC(=O)NCC(=O)O[CH]CF + [H]          98.9
isopropyl        CC(=O)NCC(=O)OCC(C)C       CC(=O)NCC(=O)O[CH]C(C)C + [H]       98.9
chloro           CC(=O)NCC(=O)OCCl          CC(=O)NCC(=O)O[CH]Cl + [H]          99.0
tert-butyl       CC(=O)NCC(=O)OCC(C)(C)C    CC(=O)NCC(=O)O[CH]C(C)(C)C + [H]    99.3
hydroxymethyl    CC(=O)NCC(=O)OCCO          CC(=O)NCC(=O)O[CH]CO + [H]          99.6
H                COC(=O)CNC(C)=O            [CH2]OC(=O)CNC(C)=O + [H]           99.9
benzyl           CC(=O)NCC(=O)OCCc1ccccc1   CC(=O)NCC(=O)O[CH]Cc1ccccc1 + [H]   100.3
trifluoromethyl  CC(=O)NCC(=O)OCC(F)(F)F    CC(=O)NCC(=O)O[CH]C(F)(F)F + [H]    100.4
acetoxy          CC(=O)NCC(=O)OCOC(C)=O     CC(=O)NCC(=O)O[CH]OC(C)=O + [H]     101.1
acetamido        CC(=O)NCOC(=O)CNC(C)=O     CC(=O)N[CH]OC(=O)CNC(C)=O + [H]     102.1
methylsulfonyl   CC(=O)NCC(=O)OCS(C)(=O)=O  CC(=O)NCC(=O)O[CH]S(C)(=O)=O + [H]  102.7

substituent      molecule              product                        bond dissociation enthalpy (kcal/mol)
phenyl           c1ccc(CCCCC2CC2)cc1   [CH](CCCC1CC1)c1ccccc1 + [H]   87.6
acetyl           CC(=O)CCCCC1CC1       CC(=O)[CH]CCCC1CC1 + [H]       91.7
amino            NCCCCC1CC1            N[CH]CCCC1CC1 + [H]            92.2
cyano            N#CCCCCC1CC1          N#C[CH]CCCC1CC1 + [H]          93.1
carboxy          O=C(O)CCCCC1CC1       O=C(O)[CH]CCCC1CC1 + [H]       93.9
mercapto         SCCCCC1CC1            S[CH]CCCC1CC1 + [H]            94.0
carbamoyl        NC(=O)CCCCC1CC1       NC(=O)[CH]CCCC1CC1 + [H]       94.3
methoxy          COCCCCC1CC1           CO[CH]CCCC1CC1 + [H]           95.2
cyclopropyl      C(CCC1CC1)CC1CC1      [CH](CCCC1CC1)C1CC1 + [H]      96.8
chloro           ClCCCCC1CC1           Cl[CH]CCCC1CC1 + [H]           97.4
acetoxy          CC(=O)OCCCCC1CC1      CC(=O)O[CH]CCCC1CC1 + [H]      98.0
benzyl           c1ccc(CCCCCC2CC2)cc1  [CH](CCCC1CC1)Cc1ccccc1 + [H]  98.2
ethyl            CCCCCCC1CC1           CC[CH]CCCC1CC1 + [H]           98.4
bromo            BrCCCCC1CC1           Br[CH]CCCC1CC1 + [H]           98.5
methyl           CCCCCC1CC1            C[CH]CCCC1CC1 + [H]            98.7
hydroxymethyl    OCCCCCC1CC1           OC[CH]CCCC1CC1 + [H]           99.1
tert-butyl       CC(C)(C)CCCCC1CC1     CC(C)(C)[CH]CCCC1CC1 + [H]     99.1
methylsulfonyl   CS(=O)(=O)CCCCC1CC1   CS(=O)(=O)[CH]CCCC1CC1 + [H]   99.8
H                CCCCC1CC1             [CH2]CCCC1CC1 + [H]            101.4
trifluoromethyl  FC(F)(F)CCCCC1CC1     FC(F)(F)[CH]CCCC1CC1 + [H]     102.1

**Deprotonation enthalpy**

substituent      molecule                             product                                 deprotonation enthalpy (kcal/mol)
nitro            NC(=O)c1cccc(NC(=O)C[N+](=O)[O-])c1  NC(=O)c1cccc([N-]C(=O)C[N+](=O)[O-])c1  328.7
carboxy          NC(=O)c1cccc(NC(=O)CC(=O)O)c1        NC(=O)c1cccc([N-]C(=O)CC(=O)O)c1        329.3
cyano            N#CCC(=O)Nc1cccc(C(N)=O)c1           N#CCC(=O)[N-]c1cccc(C(N)=O)c1           331.2
hydroxy          NC(=O)c1cccc(NC(=O)CO)c1             NC(=O)c1cccc([N-]C(=O)CO)c1             333.0
acetamido        CC(=O)NCC(=O)Nc1cccc(C(N)=O)c1       CC(=O)NCC(=O)[N-]c1cccc(C(N)=O)c1       333.7
carbamoyl        NC(=O)CC(=O)Nc1cccc(C(N)=O)c1        NC(=O)CC(=O)[N-]c1cccc(C(N)=O)c1        334.2
mercapto         NC(=O)c1cccc(NC(=O)CS)c1             NC(=O)c1cccc([N-]C(=O)CS)c1             335.8
acetoxy          CC(=O)OCC(=O)Nc1cccc(C(N)=O)c1       CC(=O)OCC(=O)[N-]c1cccc(C(N)=O)c1       336.3
acetyl           CC(=O)CC(=O)Nc1cccc(C(N)=O)c1        CC(=O)CC(=O)[N-]c1cccc(C(N)=O)c1        336.3
bromo            NC(=O)c1cccc(NC(=O)CBr)c1            NC(=O)c1cccc([N-]C(=O)CBr)c1            336.5
chloro           NC(=O)c1cccc(NC(=O)CCl)c1            NC(=O)c1cccc([N-]C(=O)CCl)c1            337.5
fluoro           NC(=O)c1cccc(NC(=O)CF)c1             NC(=O)c1cccc([N-]C(=O)CF)c1             338.8
methoxycarbonyl  COC(=O)CC(=O)Nc1cccc(C(N)=O)c1       COC(=O)CC(=O)[N-]c1cccc(C(N)=O)c1       338.9
methylthio       CSCC(=O)Nc1cccc(C(N)=O)c1            CSCC(=O)[N-]c1cccc(C(N)=O)c1            339.7
ethynyl          C#CCC(=O)Nc1cccc(C(N)=O)c1           C#CCC(=O)[N-]c1cccc(C(N)=O)c1           339.9
vinyl            C=CCC(=O)Nc1cccc(C(N)=O)c1           C=CCC(=O)[N-]c1cccc(C(N)=O)c1           340.2
tert-butyl       CC(C)(C)CC(=O)Nc1cccc(C(N)=O)c1      CC(C)(C)CC(=O)[N-]c1cccc(C(N)=O)c1      340.3
isopropyl        CC(C)CC(=O)Nc1cccc(C(N)=O)c1         CC(C)CC(=O)[N-]c1cccc(C(N)=O)c1         340.7
methyl           CCC(=O)Nc1cccc(C(N)=O)c1             CCC(=O)[N-]c1cccc(C(N)=O)c1             341.6
H                CC(=O)Nc1cccc(C(N)=O)c1              CC(=O)[N-]c1cccc(C(N)=O)c1              341.6